# Geometry, computed (gas phase, Å, at the energy minimum)

## O=C(Nc1ccc2cnc(NO)nc2c1)[C@H]1NC[C@H](F)[C@@H]1O, C13H14FN5O3

Rotational constants (GHz): 0.730, 0.109, 0.097

36
O=C(Nc1ccc2cnc(NO)nc2c1)[C@H]1NC[C@H](F)[C@@H]1O C13H14FN5O3
O 2.077 -0.222 0.122
C 1.267 -0.766 0.857
N -0.051 -0.466 0.960
C -0.785 0.510 0.280
C -2.169 0.569 0.586
C -2.971 1.491 -0.027
C -2.421 2.389 -0.964
C -3.179 3.367 -1.654
N -2.662 4.201 -2.516
C -1.318 4.064 -2.711
N -0.774 4.997 -3.555
O 0.516 4.691 -4.016
N -0.500 3.192 -2.170
C -1.045 2.331 -1.265
C -0.221 1.376 -0.635
C 1.711 -1.927 1.723
N 0.645 -2.572 2.505
C 0.737 -4.032 2.265
C 2.116 -4.258 1.680
F 3.048 -4.210 2.705
C 2.268 -3.031 0.806
O 3.573 -2.809 0.371
H -0.540 -1.079 1.602
H -2.579 -0.125 1.308
H -4.028 1.539 0.201
H -4.247 3.442 -1.477
H -1.366 5.245 -4.332
H 0.758 3.931 -3.454
H 0.829 1.337 -0.870
H 2.533 -1.572 2.348
H 0.795 -2.388 3.486
H 0.595 -4.589 3.187
H -0.025 -4.344 1.550
H 2.243 -5.200 1.151
H 1.583 -3.162 -0.044
H 3.588 -1.919 -0.003

## O=C(Nc1ccc2cnc(NO)nc2c1)[C@H]1NC[C@@H](F)[C@H]1O, C13H14FN5O3

Rotational constants (GHz): 0.643, 0.128, 0.114

36
O=C(Nc1ccc2cnc(NO)nc2c1)[C@H]1NC[C@@H](F)[C@H]1O C13H14FN5O3
O 2.122 0.347 -0.457
C 1.750 0.088 0.680
N 0.475 0.150 1.124
C -0.684 0.477 0.415
C -1.893 0.429 1.157
C -3.083 0.735 0.558
C -3.110 1.104 -0.803
C -4.296 1.428 -1.507
N -4.312 1.779 -2.765
C -3.088 1.812 -3.366
N -3.108 2.261 -4.662
O -1.931 2.009 -5.386
N -1.918 1.513 -2.852
C -1.907 1.155 -1.537
C -0.683 0.833 -0.917
C 2.765 -0.300 1.758
N 2.126 -0.814 2.975
C 2.302 -2.288 3.021
C 2.852 -2.662 1.661
F 1.797 -2.766 0.762
C 3.689 -1.445 1.289
O 4.147 -1.410 -0.022
H 0.386 -0.143 2.089
H -1.859 0.148 2.202
H -4.007 0.698 1.120
H -5.252 1.386 -0.995
H -3.907 1.950 -5.192
H -1.322 1.710 -4.685
H 0.229 0.871 -1.487
H 3.341 0.602 1.963
H 2.521 -0.379 3.794
H 3.007 -2.581 3.800
H 1.355 -2.791 3.203
H 3.402 -3.599 1.637
H 4.557 -1.449 1.956
H 3.535 -0.857 -0.531

## O=C(Nc1ccc2cnc(NO)nc2c1)[C@H]1NC[C@@H](F)[C@@H]1O, C13H14FN5O3

Rotational constants (GHz): 0.695, 0.115, 0.104

36
O=C(Nc1ccc2cnc(NO)nc2c1)[C@H]1NC[C@@H](F)[C@@H]1O C13H14FN5O3
O 2.494 -0.865 -1.466
C 2.081 0.091 -0.834
N 0.800 0.323 -0.457
C -0.338 -0.454 -0.675
C -0.283 -1.686 -1.374
C -1.440 -2.401 -1.559
C -2.671 -1.927 -1.066
C -3.898 -2.619 -1.209
N -5.037 -2.167 -0.754
C -4.963 -0.961 -0.119
N -6.178 -0.461 0.279
O -6.098 0.600 1.198
N -3.904 -0.224 0.115
C -2.720 -0.701 -0.371
C -1.537 0.028 -0.181
C 3.056 1.193 -0.410
N 2.433 2.273 0.369
C 3.075 2.338 1.696
C 3.669 0.961 1.874
F 2.658 0.065 2.201
C 4.165 0.616 0.482
O 5.383 1.322 0.326
H 0.705 1.175 0.082
H 0.664 -2.038 -1.745
H -1.411 -3.344 -2.089
H -3.918 -3.579 -1.714
H -6.813 -1.165 0.627
H -5.145 0.803 1.188
H -1.583 0.967 0.353
H 3.499 1.560 -1.337
H 2.504 3.156 -0.112
H 3.880 3.073 1.731
H 2.349 2.558 2.477
H 4.446 0.901 2.631
H 4.289 -0.457 0.341
H 5.786 1.046 -0.499